## Calculated electron affinities of radicals (gas phase, 298.15 K, from a machine-learned potential, ±0.02 eV)

radical: anion | electron affinity (eV)
CN(C)CC(=O)[CH]O: CN(C)CC(=O)[CH-]O | 1.498
CN(C)[CH]C(=O)CO: CN(C)[CH-]C(=O)CO | 1.498
CN(C)CC(=O)C[O]: CN(C)CC(=O)C[O-] | 2.351